Enthalpies of isomers of C10H16O3 (computed, isolated molecules, 298.15 K, machine-learned potential, ±0.02 eV):

{"isomer": "CC(C)[C@@H]1CC[C@@H](CC(=O)O)C1=O", "relative_enthalpy_ev": 0.000}
{"isomer": "CC(=O)[C@@H]1COC(=O)[C@H]1C(C)(C)C", "relative_enthalpy_ev": 0.413}